Calculated positions (nm), molecules relaxed and distorted. Atoms in the order of the SMILES, hydrogens last

CS[C@@H](O)/C=C\C(=O)[S@@](C)=O

51.1 kJ/mol higher:
C1: at (-0.0688, -0.0235, 0.2215)
S2: at (0.0809, 0.0453, 0.2937)
C3: at (0.1982, 0.0296, 0.1529)
O4: at (0.2303, -0.0997, 0.1158)
C5: at (0.1460, 0.1217, 0.0475)
C6: at (0.0739, 0.0980, -0.0641)
C7: at (0.0261, -0.0304, -0.1131)
O8: at (0.0339, -0.1409, -0.0632)
S9: at (-0.0568, -0.0209, -0.2788)
C10: at (-0.2155, -0.0761, -0.2136)
O11: at (-0.0711, 0.1211, -0.3179)
H12: at (-0.0482, -0.1450, 0.1790)
H13: at (-0.1422, -0.0258, 0.3017)
H14: at (-0.1066, 0.0390, 0.1407)
H15: at (0.2886, 0.0741, 0.1946)
H16: at (0.1586, -0.1357, 0.0614)
H17: at (0.1674, 0.2258, 0.0690)
H18: at (0.0451, 0.1818, -0.1262)
H19: at (-0.2535, 0.0001, -0.1458)
H20: at (-0.2012, -0.1715, -0.1633)
H21: at (-0.2817, -0.0871, -0.2989)

Relaxed:
C1: at (-0.0688, -0.0235, 0.2215)
S2: at (0.0809, 0.0453, 0.2937)
C3: at (0.1982, 0.0296, 0.1529)
O4: at (0.2303, -0.0997, 0.1158)
C5: at (0.1460, 0.1217, 0.0475)
C6: at (0.0739, 0.0980, -0.0641)
C7: at (0.0261, -0.0304, -0.1131)
O8: at (0.0339, -0.1409, -0.0632)
S9: at (-0.0568, -0.0209, -0.2788)
C10: at (-0.2155, -0.0761, -0.2136)
O11: at (-0.0711, 0.1211, -0.3179)
H12: at (-0.0516, -0.1248, 0.1860)
H13: at (-0.1422, -0.0258, 0.3017)
H14: at (-0.1066, 0.0390, 0.1407)
H15: at (0.2886, 0.0741, 0.1946)
H16: at (0.1586, -0.1357, 0.0614)
H17: at (0.1674, 0.2258, 0.0690)
H18: at (0.0451, 0.1818, -0.1262)
H19: at (-0.2535, 0.0001, -0.1458)
H20: at (-0.2012, -0.1715, -0.1633)
H21: at (-0.2817, -0.0871, -0.2989)

CC(=O)N[C@@H](O)CP(C)C

Relaxed:
C1: at (-0.3255, 0.1681, -0.0694)
C2: at (-0.2550, 0.0354, -0.0755)
O3: at (-0.3161, -0.0704, -0.0852)
N4: at (-0.1199, 0.0380, -0.0692)
C5: at (-0.0455, -0.0870, -0.0679)
O6: at (-0.0716, -0.1625, -0.1833)
C7: at (0.1033, -0.0597, -0.0629)
P8: at (0.1547, 0.0544, 0.0728)
C9: at (0.3362, 0.0350, 0.0561)
C10: at (0.1252, -0.0542, 0.2177)
H11: at (-0.2570, 0.2526, -0.0714)
H12: at (-0.3944, 0.1749, -0.1532)
H13: at (-0.3840, 0.1718, 0.0223)
H14: at (-0.0707, 0.1251, -0.0599)
H15: at (-0.0779, -0.1434, 0.0201)
H16: at (-0.1669, -0.1790, -0.1814)
H17: at (0.1550, -0.1554, -0.0545)
H18: at (0.1323, -0.0146, -0.1582)
H19: at (0.3696, 0.0809, -0.0369)
H20: at (0.3858, 0.0863, 0.1384)
H21: at (0.3660, -0.0699, 0.0565)
H22: at (0.1687, -0.1533, 0.2034)
H23: at (0.0183, -0.0643, 0.2355)
H24: at (0.1695, -0.0086, 0.3062)

30.4 kJ/mol higher:
C1: at (-0.3259, 0.1681, -0.0702)
C2: at (-0.2515, 0.0337, -0.0755)
O3: at (-0.3176, -0.0684, -0.0838)
N4: at (-0.1172, 0.0395, -0.0749)
C5: at (-0.0467, -0.0837, -0.0718)
O6: at (-0.0704, -0.1597, -0.1839)
C7: at (0.1034, -0.0571, -0.0615)
P8: at (0.1551, 0.0556, 0.0724)
C9: at (0.3356, 0.0340, 0.0569)
C10: at (0.1246, -0.0563, 0.2178)
H11: at (-0.2556, 0.2535, -0.0748)
H12: at (-0.3935, 0.1745, -0.1570)
H13: at (-0.3782, 0.1723, 0.0196)
H14: at (-0.0733, 0.1236, -0.0585)
H15: at (-0.0818, -0.1442, 0.0196)
H16: at (-0.1655, -0.1805, -0.1827)
H17: at (0.1563, -0.1526, -0.0542)
H18: at (0.1347, -0.0117, -0.1580)
H19: at (0.3722, 0.0817, -0.0371)
H20: at (0.3870, 0.0856, 0.1416)
H21: at (0.3638, -0.0722, 0.0572)
H22: at (0.1690, -0.1529, 0.2035)
H23: at (0.0163, -0.0692, 0.2347)
H24: at (0.1723, -0.0046, 0.3020)